Conformers, calculated (gas phase, atoms numbered as in the SMILES, hydrogens last, machine-learned potential, ±0.1 kcal/mol)

O=C(Oc1n[nH]nc1Oc1ccnc(F)n1)[C@H]1CCCO1

| conformer | shape | relative energy (kcal/mol) |
| --- | --- | --- |
| 1 | O1-C2-O3-C4 0°; C2-O3-C4-N5 -142°; N7-C8-O9-C10 -131°; C8-O9-C10-C11 -176°; O1-C2-C17-C18 -98° | 0.00 |
| 2 | O1-C2-O3-C4 2°; C2-O3-C4-N5 -144°; N7-C8-O9-C10 -136°; C8-O9-C10-C11 -171°; O1-C2-C17-C18 -116° | 0.20 |
| 3 | O1-C2-O3-C4 -6°; C2-O3-C4-N5 138°; N7-C8-O9-C10 138°; C8-O9-C10-C11 168°; O1-C2-C17-C18 -39° | 0.94 |
| 4 | O1-C2-O3-C4 6°; C2-O3-C4-N5 -136°; N7-C8-O9-C10 -137°; C8-O9-C10-C11 -167°; O1-C2-C17-C18 130° | 1.01 |

O=C(Oc1nc(OC(F)(F)F)c[nH]1)c1nsc(Nc2nncs2)n1

| conformer | shape | relative energy (kcal/mol) |
| --- | --- | --- |
| 1 | O1-C2-O3-C4 -1°; C2-O3-C4-N5 180°; N5-C6-O7-C8 95°; C6-O7-C8-F9 -178°; O1-C2-C14-N15 178°; hydrogen bond N13-H···O1 2.02 Å | 0.00 |
| 2 | O1-C2-O3-C4 0°; C2-O3-C4-N5 -180°; N5-C6-O7-C8 180°; C6-O7-C8-F9 -60°; O1-C2-C14-N15 0°; hydrogen bond N13-H···O1 2.03 Å | 0.14 |
| 3 | O1-C2-O3-C4 0°; C2-O3-C4-N5 -179°; N5-C6-O7-C8 3°; C6-O7-C8-F9 179°; O1-C2-C14-N15 3°; hydrogen bond N13-H···O1 2.02 Å | 0.55 |
| 4 | O1-C2-O3-C4 0°; C2-O3-C4-N5 180°; N5-C6-O7-C8 -1°; C6-O7-C8-F9 -180°; O1-C2-C14-N15 0°; hydrogen bond N13-H···O1 2.04 Å | 2.04 |
| 5 | O1-C2-O3-C4 0°; C2-O3-C4-N5 -180°; N5-C6-O7-C8 3°; C6-O7-C8-F9 179°; O1-C2-C14-N15 -180°; hydrogen bond N13-H···O1 2.04 Å | 2.47 |